A distorted molecule: calculated positions (Å) and forces (kcal/mol/Å, ±0.2); atoms in the order of the SMILES, hydrogens last

O=C(O)C[C@@H](O)/C=C\Cl:

Energy above the relaxed shape: 27.0 kcal/mol

16
positions, forces
O 1.084 1.864 1.409 75.3 -3.1 192.5
C 0.717 1.892 0.353 -114.2 -32.5 -207.2
O 0.819 2.929 -0.496 -12.0 -19.5 -22.5
C -0.133 0.736 -0.361 84.6 -6.9 37.0
C -0.045 -0.534 0.535 -114.6 5.4 -11.6
O -0.793 -0.389 1.776 70.2 63.7 23.7
C -0.830 -1.682 -0.083 12.7 37.0 -18.3
C -0.384 -2.340 -1.141 -20.9 -46.2 15.3
Cl 1.225 -2.297 -1.660 19.0 4.5 -11.0
H 1.258 3.616 -0.042 20.7 32.9 18.7
H 0.339 0.550 -1.323 4.2 -3.2 -0.7
H -1.091 1.044 -0.579 -51.1 17.2 -0.6
H 0.936 -0.764 0.704 59.4 -16.9 12.1
H -0.197 0.303 2.277 -45.8 -43.6 -23.8
H -1.888 -1.764 0.159 7.9 -1.7 7.0
H -0.943 -3.221 -1.471 4.5 12.9 -10.5